Bond dissociation enthalpies (calculated, isolated molecules, 298.15 K, from a machine-learned potential, ±0.02 eV)

**N#CCCC1CO1**

| bond | radicals formed | bond dissociation enthalpy (eV) |
| --- | --- | --- |
| C-C | [CH2]C#N + [CH2]C1CO1 | 3.522 |
| C-H | N#C[CH]CC1CO1 + hydrogen atom, [H] | 4.057 |
| C-C | [CH2]CC#N + [CH]1CO1 | 4.225 |
| C-H | N#CC[CH]C1CO1 + hydrogen atom, [H] | 4.264 |
| C-H | N#CCC[C]1CO1 + hydrogen atom, [H] | 4.473 |
| C-H | N#CCCC1[CH]O1 + hydrogen atom, [H] | 4.504 |
| C-C | [C]#N + [CH2]CC1CO1 | 5.259 |

**N#CCC[SiH3]**

| bond | radicals formed | bond dissociation enthalpy (eV) |
| --- | --- | --- |
| C-C | [CH2]C#N + [CH2][SiH3] | 3.452 |
| C-Si | [CH2]CC#N + [SiH3] | 3.735 |
| C-H | N#C[CH]C[SiH3] + hydrogen atom, [H] | 3.915 |
| Si-H | N#CCC[SiH2] + hydrogen atom, [H] | 4.022 |
| C-H | N#CC[CH][SiH3] + hydrogen atom, [H] | 4.294 |
| C-C | [C]#N + [CH2]C[SiH3] | 5.114 |

**N#CCCc1ccc(C#N)cc1**

| bond | radicals formed | bond dissociation enthalpy (eV) |
| --- | --- | --- |
| C-C | [CH2]C#N + [CH2]c1ccc(C#N)cc1 | 3.029 |
| C-H | N#CC[CH]c1ccc(C#N)cc1 + hydrogen atom, [H] | 3.862 |
| C-H | N#C[CH]Cc1ccc(C#N)cc1 + hydrogen atom, [H] | 4.063 |
| C-C | [CH2]CC#N + N#Cc1cc[c]cc1 | 4.510 |
| C-H | N#CCCc1[c]cc(C#N)cc1 + hydrogen atom, [H] | 4.907 |
| C-H | N#CCCc1c[c]c(C#N)cc1 + hydrogen atom, [H] | 4.969 |
| C-C | [C]#N + [CH2]Cc1ccc(C#N)cc1 | 5.227 |
| C-C | N#CCCc1cc[c]cc1 + [C]#N | 5.799 |

**N#CCCc1ccc(C(F)(F)F)cc1**

| bond | radicals formed | bond dissociation enthalpy (eV) |
| --- | --- | --- |
| C-C | [CH2]C#N + [CH2]c1ccc(C(F)(F)F)cc1 | 3.065 |
| C-H | N#CC[CH]c1ccc(C(F)(F)F)cc1 + hydrogen atom, [H] | 3.884 |
| C-H | N#C[CH]Cc1ccc(C(F)(F)F)cc1 + hydrogen atom, [H] | 4.058 |
| C-C | [CH2]CC#N + FC(F)(F)c1cc[c]cc1 | 4.509 |
| C-C | N#CCCc1cc[c]cc1 + F[C](F)F | 4.796 |
| C-H | N#CCCc1[c]cc(C(F)(F)F)cc1 + hydrogen atom, [H] | 4.903 |
| C-H | N#CCCc1c[c]c(C(F)(F)F)cc1 + hydrogen atom, [H] | 4.959 |
| C-F | N#CCCc1ccc([C](F)F)cc1 + fluorine atom, [F] | 5.168 |
| C-C | [C]#N + [CH2]Cc1ccc(C(F)(F)F)cc1 | 5.236 |